Relaxed molecules, computed positions (Å). Atoms in the order of the SMILES, hydrogens last

CC[C@H](CC=O)C(N)=O

{"atoms": ["C", "C", "C", "C", "C", "O", "C", "N", "O", "H", "H", "H", "H", "H", "H", "H", "H", "H", "H", "H"],
 "positions": [[-0.439, -1.507, 1.972], [-1.049, -0.431, 1.086], [-0.035, 0.191, 0.132], [-0.666, 1.324, -0.673], [0.312, 2.25, -1.335], [1.514, 2.18, -1.219], [0.49, -0.868, -0.834], [1.819, -0.799, -1.107], [-0.242, -1.718, -1.309], [-1.179, -1.904, 2.664], [0.389, -1.107, 2.56], [-0.063, -2.334, 1.373], [-1.862, -0.855, 0.496], [-1.47, 0.365, 1.704], [0.803, 0.597, 0.703], [-1.292, 1.948, -0.026], [-1.34, 0.929, -1.439], [-0.135, 3.05, -1.95], [2.152, -1.384, -1.855], [2.291, 0.073, -0.944]]}

OCCc1ncccc1B(O)O

{"atoms": ["O", "C", "C", "C", "N", "C", "C", "C", "C", "B", "O", "O", "H", "H", "H", "H", "H", "H", "H", "H", "H", "H"],
 "positions": [[-0.644, 2.477, -0.219], [0.785, 2.369, -0.279], [1.279, 1.119, 0.433], [0.743, -0.133, -0.209], [1.396, -0.5, -1.322], [1.002, -1.61, -1.945], [-0.033, -2.416, -1.489], [-0.708, -2.025, -0.345], [-0.348, -0.845, 0.317], [-1.197, -0.409, 1.571], [-1.668, -1.416, 2.362], [-1.525, 0.87, 1.88], [-1.009, 1.989, -0.959], [1.175, 3.261, 0.205], [1.115, 2.362, -1.317], [2.367, 1.096, 0.363], [1.005, 1.17, 1.485], [1.549, -1.868, -2.843], [-0.294, -3.321, -2.018], [-1.518, -2.624, 0.047], [-2.221, -1.07, 3.066], [-1.248, 1.522, 1.216]]}

CSCC(=O)N(C)CS(C)(=O)=O

{"atoms": ["C", "S", "C", "C", "O", "N", "C", "C", "S", "C", "O", "O", "H", "H", "H", "H", "H", "H", "H", "H", "H", "H", "H", "H", "H"],
 "positions": [[-1.164, -2.547, -1.484], [-1.264, -0.865, -2.122], [0.502, -0.453, -2.134], [0.986, -0.28, -0.716], [1.433, -1.233, -0.092], [0.846, 0.957, -0.156], [0.253, 2.092, -0.857], [1.234, 1.11, 1.217], [-0.162, 1.041, 2.347], [-0.888, -0.535, 2.025], [-1.098, 2.053, 1.941], [0.376, 1.051, 3.674], [-0.644, -3.188, -2.193], [-0.654, -2.57, -0.525], [-2.189, -2.894, -1.369], [1.06, -1.269, -2.586], [0.609, 0.441, -2.742], [0.905, 2.448, -1.653], [0.096, 2.889, -0.138], [-0.721, 1.829, -1.266], [1.921, 0.317, 1.499], [1.679, 2.087, 1.401], [-0.142, -1.308, 2.181], [-1.269, -0.547, 1.006], [-1.704, -0.625, 2.739]]}